Electron affinities of radicals, computed (gas phase, 298.15 K, from a machine-learned potential, ±0.5 kcal/mol):

radical,anion,electron affinity (kcal/mol)
Cc1ccc(CC(=O)C=C([O])Cl)cc1,Cc1ccc(CC(=O)C=C([O-])Cl)cc1,82.6
Cc1ccc(CC(=O)C=C([O])S(C)=O)cc1,Cc1ccc(CC(=O)C=C([O-])S(C)=O)cc1,81.7
N#CC([O])=CC(=O)CC(=O)O,N#CC([O-])=CC(=O)CC(=O)O,100.1
N#CC(O)=CC(=O)[CH]C(=O)O,N#CC(O)=CC(=O)[CH-]C(=O)O,94.5
N#CC(O)=CC(=O)CC([O])=O,N#CC(O)=CC(=O)CC(=O)[O-],99.8
N#C[CH]C(=O)C=C(O)C(F)F,N#C[CH-]C(=O)C=C(O)C(F)F,81.1
N#CCC(=O)C=C([O])C(F)F,N#CCC(=O)C=C([O-])C(F)F,89.3
N#C[CH]C(=O)C=C(O)c1ccc([N+](=O)[O-])cc1,N#C[CH-]C(=O)C=C(O)c1ccc([N+](=O)[O-])cc1,83.3
N#CCC(=O)C=C([O])c1ccc([N+](=O)[O-])cc1,N#CCC(=O)C=C([O-])c1ccc([N+](=O)[O-])cc1,90.5
N#C[CH]C(O)=CC(=O)CF,N#C[CH-]C(O)=CC(=O)CF,73.6
N#CCC([O])=CC(=O)CF,N#CCC([O-])=CC(=O)CF,84.1